**Vibrations (calculated, gas phase, harmonic)**

CO/C(CCC#N)=N\CB(O)O, C6H11BN2O3

Vibrational wavenumbers, cm⁻¹: 3, 44, 49, 69, 83, 106, 123, 202, 208, 257, 270, 327, 370, 387, 444, 474, 490, 549, 584, 610, 637, 650, 788, 794, 820, 914, 953, 1025, 1038, 1053, 1064, 1094, 1116, 1178, 1181, 1198, 1240, 1257, 1266, 1314, 1325, 1385, 1420, 1452, 1471, 1476, 1483, 1489, 1514, 1516, 1735, 2299, 3040, 3043, 3051, 3087, 3090, 3093, 3122, 3140, 3165, 3825, 3857
Zero-point energy: 114.8 kcal/mol
Entropy at 298.15 K (vibrations below 60 cm^-1 counted as 60): 492.3 J/(mol K)
Rotational constants (GHz): 1.433, 0.436, 0.362

CO/C(CCC#N)=N/CC1CC1, C9H14N2O

Vibrational wavenumbers, cm⁻¹: 37, 51, 67, 70, 112, 142, 162, 192, 247, 272, 287, 292, 365, 385, 442, 479, 540, 609, 686, 784, 796, 815, 836, 854, 920, 949, 963, 985, 1025, 1043, 1052, 1084, 1088, 1100, 1137, 1184, 1186, 1200, 1204, 1226, 1229, 1248, 1299, 1308, 1357, 1362, 1385, 1439, 1476, 1477, 1482, 1484, 1490, 1496, 1510, 1524, 1746, 2297, 3002, 3048, 3057, 3074, 3082, 3124, 3136, 3142, 3145, 3147, 3168, 3171, 3228, 3242
Zero-point energy: 139.0 kcal/mol
Entropy at 298.15 K (vibrations below 60 cm^-1 counted as 60): 477.5 J/(mol K)
Rotational constants (GHz): 1.112, 0.677, 0.506